Computed enthalpies of homolysis of C#Cc1nc(CC)no1 (isolated molecules, 298.15 K, ±0.02 eV):

| bond | radicals formed | enthalpy of homolysis (eV) |
| --- | --- | --- |
| C-C | C#Cc1nc([CH2])no1 + methyl radical ([CH3]) | 3.563 |
| C-H | C#Cc1nc([CH]C)no1 + hydrogen atom ([H]) | 3.925 |
| C-H | C#Cc1nc(C[CH2])no1 + hydrogen atom ([H]) | 4.439 |
| C-C | C#Cc1n[c]no1 + ethyl radical ([CH2]C) | 4.897 |
| C-H | [C]#Cc1nc(CC)no1 + hydrogen atom ([H]) | 5.842 |
| C-C | [C]#C + CCc1n[c]on1 | 6.166 |